Bonds broken and formed (computed, gas phase, 298.15 K, bond dissociation enthalpies in kJ/mol, from a machine-learned potential, ±2 kJ/mol):

CC(C)(C)c1cc(S(C)(=O)=O)ccn1 + water (O) → CS(=O)(=O)O + 2-tert-butylpyridine (CC(C)(C)c1ccccn1)
Broken: S-C in CC(C)(C)c1cc(S(C)(=O)=O)ccn1 337, O-H in water (O) 496
Formed: S-O in CS(=O)(=O)O 378, C-H in 2-tert-butylpyridine (CC(C)(C)c1ccccn1) 467
ΔH = 833 - 845 = -12 kJ/mol

CSC1CCCC(C#N)C1 + hydrogen fluoride (F) → CSC1CCCC(F)C1 + hydrogen cyanide (C#N)
Broken: C-C in CSC1CCCC(C#N)C1 502, F-H in hydrogen fluoride (F) 570
Formed: C-F in CSC1CCCC(F)C1 482, C-H in hydrogen cyanide (C#N) 528
ΔH = 1072 - 1010 = 62 kJ/mol

C=Cc1cc(S(C)=O)on1 + hydrogen bromide (Br) → CS(=O)c1cc(Br)no1 + ethylene (C=C)
Broken: C-C in C=Cc1cc(S(C)=O)on1 511, Br-H in hydrogen bromide (Br) 365
Formed: C-Br in CS(=O)c1cc(Br)no1 346, C-H in ethylene (C=C) 462
ΔH = 876 - 808 = 68 kJ/mol